**Electron affinities of radicals (computed, isolated molecules, 298.15 K, ±2 kJ/mol)**

radical: anion, electron affinity (kJ/mol)
C[C](C#N)CC(F)(F)F: C[C-](C#N)CC(F)(F)F, 168